Reaction enthalpies from bond strengths, computed (isolated molecules, 298.15 K, bond dissociation enthalpies in kJ/mol, machine-learned potential, ±2 kJ/mol):

C=CSC(C=C)c1ccncc1 + chloromethane, CCl → methane, C + C=CSC(Cl)(C=C)c1ccncc1; broken H-C in C=CSC(C=C)c1ccncc1 318.7, C-Cl in chloromethane, CCl 349.7; formed H-C in methane, C 438.0, C-Cl in C=CSC(Cl)(C=C)c1ccncc1 241.5; ΔH 668.4 - 679.5 = -11.1 kJ/mol

CS(=O)(=O)CF + hydrogen chloride, Cl → CS(=O)(=O)C(F)Cl + hydrogen, [H][H]; broken C-H in CS(=O)(=O)CF 421.8, Cl-H in hydrogen chloride, Cl 431.1; formed C-Cl in CS(=O)(=O)C(F)Cl 344.5, H-H in hydrogen, [H][H] 435.4; ΔH 852.9 - 779.9 = 73.0 kJ/mol